A distorted molecule: calculated positions (Å) and forces (eV/Å, ±0.009); atoms in the order of the SMILES, hydrogens last

**CS(=O)(=O)/C=C\OP(=O)(O)O**

Energy above the relaxed shape: 0.26 eV

atom x y z Fx Fy Fz
C1 -1.03 -0.28 2.06 0.04 0.07 0.03
S2 -1.60 0.48 0.58 -0.38 -0.70 -0.31
O3 -3.01 0.68 0.68 -0.10 0.16 0.11
O4 -0.76 1.62 0.31 -0.01 -0.21 -0.12
C5 -1.43 -0.78 -0.67 5.10 3.87 -0.52
C6 -0.40 -0.78 -1.59 -1.64 -0.59 0.88
O7 0.66 0.04 -1.76 -0.36 -0.08 0.19
P8 1.81 0.31 -0.67 0.07 0.02 0.09
O9 1.68 -0.57 0.49 0.00 0.00 0.00
O10 3.13 0.14 -1.50 -0.01 0.01 -0.01
O11 1.79 1.85 -0.49 -0.01 0.00 0.00
H12 -1.20 0.45 2.85 0.02 -0.02 0.01
H13 -1.63 -1.17 2.23 0.00 0.00 -0.02
H14 0.02 -0.51 1.94 0.00 -0.01 0.01
H15 -2.16 -1.45 -0.72 -2.81 -2.54 -0.23
H16 -0.46 -1.53 -2.37 0.10 0.02 -0.09
H17 3.60 -0.66 -1.24 0.00 0.00 0.00
H18 0.92 2.12 -0.15 0.01 0.00 -0.01